Computed isomers (isolated molecules, 298.15 K, ±0.3 kcal/mol)

**C12H20O3**

| isomer | ΔH relative to the lowest isomer listed (kcal/mol) |
| --- | --- |
| CC(=O)O[C@H]1CCC(=O)[C@@H](C(C)(C)C)C1 | 0.2 |
| CC(=O)O[C@H]1CCC(=O)[C@H](C(C)(C)C)C1 | 0.0 |

**C7H7N3**

| isomer | ΔH relative to the lowest isomer listed (kcal/mol) |
| --- | --- |
| N#Cc1cccnc1CN | 18.9 |
| N#Cc1ncccc1CN | 21.3 |
| C#Cc1cccnc1NN | 65.6 |
| N#Cc1cccc(N)c1N | 4.2 |
| C#Cn1nnc2c1CCC2 | 92.0 |
| N#Cc1cc(C2CC2)n[nH]1 | 46.5 |
| N#Cc1ccncc1CN | 21.2 |
| Cc1nc2cnccc2[nH]1 | 0.6 |
| Nc1ccc2nc[nH]c2c1 | 0.0 |
| N#CC/C=C/C=N/CC#N | 49.2 |
| CCc1cnc(C#N)nc1 | 21.8 |
| Cc1ccc(N=[N+]=[N-])cc1 | 45.0 |